Conformers, calculated (isolated molecules, atoms numbered as in the SMILES, hydrogens last, ±0.4 kJ/mol):

COc1ccc([C@H]2C[C@@H]2C(C)(C)C)cc1:

conformer,shape,ΔE (kJ/mol)
1,C1-O2-C3-C4 0°; C5-C6-C7-C8 -32°; C8-C9-C10-C11 -38°,0.0
2,C1-O2-C3-C4 179°; C5-C6-C7-C8 -127°; C8-C9-C10-C11 84°,2.1
3,C1-O2-C3-C4 1°; C5-C6-C7-C8 32°; C8-C9-C10-C11 86°,2.1
4,C1-O2-C3-C4 0°; C5-C6-C7-C8 -141°; C8-C9-C10-C11 86°,2.5

COc1ccc([C@H]2C[C@@H]2C(C)C)cc1:

conformer,shape,ΔE (kJ/mol)
1,C1-O2-C3-C4 -179°; C5-C6-C7-C8 -33°; C8-C9-C10-C11 85°,0.0
2,C1-O2-C3-C4 179°; C5-C6-C7-C8 -134°; C8-C9-C10-C11 85°,2.6
3,C1-O2-C3-C4 0°; C5-C6-C7-C8 -126°; C8-C9-C10-C11 83°,2.7
4,C1-O2-C3-C4 -1°; C5-C6-C7-C8 147°; C8-C9-C10-C11 -152°,6.3

COc1ccc([C@H]2C[C@H]2C=O)cc1:

conformer,shape,ΔE (kJ/mol)
1,C1-O2-C3-C4 0°; C5-C6-C7-C8 -139°; C8-C9-C10-O11 -151°,0.0
2,C1-O2-C3-C4 179°; C5-C6-C7-C8 -141°; C8-C9-C10-O11 -148°,0.0